# Geometry, computed (gas phase, Å, at the energy minimum)

## C#C[C@H]1CC[C@@H](C(=O)OC)C1, C9H12O2

Rotational constants (GHz): 2.280, 0.593, 0.529

23
C#C[C@H]1CC[C@@H](C(=O)OC)C1
C 0.5015 -1.3967 -2.6881
H -0.9961 -0.4246 -0.7502
H -0.4810 -1.9216 0.0212
H 0.8943 1.0982 -1.7490
C 0.9729 -1.0133 -1.3627
H -3.1390 0.2998 3.2540
H 1.6567 1.6993 0.4680
O -1.4485 0.1697 2.1646
C -0.5789 0.8332 1.3828
C 1.5824 0.3904 -1.2842
H -2.1453 1.7840 3.2697
H -3.1005 1.3834 1.8344
C 1.6747 0.6410 0.2208
H 2.5983 0.2149 0.6122
C 0.0972 -1.6976 -3.7836
O -0.6789 2.0081 1.1347
H 1.7243 -1.7378 -1.0352
C 0.4696 -0.0992 0.8368
C -0.1423 -0.9436 -0.3111
H 0.7792 -0.7554 1.6484
C -2.5278 0.9696 2.6603
H -0.2533 -1.9645 -4.7491
H 2.5404 0.4626 -1.7946

## C#C[C@H]1CC[C@@H](C(F)(F)F)C1, C8H9F3

Rotational constants (GHz): 1.840, 0.800, 0.724

20
C#C[C@H]1CC[C@@H](C(F)(F)F)C1
H 1.6005 -1.6849 -0.7819
F -2.9470 -1.0080 0.4824
H 0.1643 0.3649 -2.2290
C 1.3723 -1.0341 0.0648
F -2.0447 0.9089 0.8719
H -1.1553 -1.2888 -1.3463
H -0.4219 1.5307 -1.0541
H 2.1958 0.6344 -1.0865
F -2.9308 0.5098 -1.0494
H 1.4994 2.7645 2.4841
C 0.0118 0.5403 -1.1663
C -0.0649 -1.2525 0.5239
C -2.2029 -0.0350 -0.0630
C 1.4307 1.3494 0.7140
C 1.3609 0.4250 -0.4183
H 2.1078 -1.2118 0.8453
C -0.8929 -0.5670 -0.5733
C 1.4674 2.0994 1.6573
H -0.2214 -0.7458 1.4767
H -0.3289 -2.2995 0.6478

## C#C[C@H]1CC[C@H](CO)C1, C8H12O

Rotational constants (GHz): 3.590, 1.005, 0.966

21
C#C[C@H]1CC[C@H](CO)C1
H -1.6335 -0.4229 0.6126
H -1.1135 -2.7596 0.3004
C -0.1429 2.3486 0.4440
H -1.1635 3.7936 1.8628
H -1.7126 -2.0792 -1.2126
C 1.4524 0.4612 0.3135
H 0.1778 -0.0960 1.9618
H 2.0727 -0.0652 -0.4139
C -0.8843 -2.0560 -0.5052
H 2.1038 0.9922 1.0044
H 1.0289 1.9488 -1.2373
C -0.5027 0.3968 -1.0442
H -0.0458 -0.0838 -1.9103
C -0.6887 3.1110 1.2032
O 0.2514 -2.4962 -1.2385
C -0.7212 -0.6541 0.0603
H -1.4287 0.8732 -1.3593
C 0.4972 -0.5134 1.0082
C 0.5068 1.3948 -0.4575
H 0.9731 -1.4713 1.2277
H 0.9733 -2.6227 -0.6202